**Calculated geometry (gas phase, Å, at the energy minimum)**

**C1CC[C@@H]2[C@@H](C1)C[C@@H]1CCSC[C@@H]12, C12H20S**

Rotational constants (GHz): 1.495, 0.450, 0.375

33
C1CC[C@@H]2[C@@H](C1)C[C@@H]1CCSC[C@@H]12
C -2.82 0.53 -1.42
C -3.13 0.36 0.07
C -1.99 -0.36 0.80
C -0.69 0.39 0.57
C -0.38 0.52 -0.92
C -1.49 1.25 -1.65
C 1.00 1.17 -0.90
C 1.73 0.50 0.30
C 2.79 -0.50 -0.17
C 3.43 -1.24 0.99
S 2.23 -2.30 1.86
C 0.68 -1.67 1.17
C 0.61 -0.15 1.17
H -2.77 -0.45 -1.89
H -3.63 1.08 -1.91
H -3.27 1.35 0.52
H -4.06 -0.18 0.20
H -2.22 -0.43 1.87
H -1.91 -1.38 0.42
H -0.82 1.41 0.95
H -0.29 -0.49 -1.34
H -1.55 2.28 -1.27
H -1.28 1.32 -2.72
H 1.55 1.04 -1.83
H 0.89 2.24 -0.72
H 2.24 1.26 0.89
H 3.57 0.05 -0.71
H 2.36 -1.21 -0.87
H 4.23 -1.88 0.65
H 3.84 -0.52 1.70
H 0.53 -2.08 0.16
H -0.09 -2.09 1.81
H 0.72 0.16 2.21

**C1CC[C@@H]2[C@@H](C1)C[C@H]1CCSC[C@@H]12, C12H20S**

Rotational constants (GHz): 1.545, 0.435, 0.363

33
C1CC[C@@H]2[C@@H](C1)C[C@H]1CCSC[C@@H]12
C -3.17 0.91 0.20
C -3.06 -0.61 0.38
C -1.77 -1.18 -0.21
C -0.59 -0.42 0.38
C -0.70 1.07 0.08
C -1.94 1.65 0.73
C 0.69 1.59 0.44
C 1.56 0.55 -0.27
C 3.05 0.48 0.04
C 3.61 -0.90 -0.31
S 2.82 -1.67 -1.75
C 1.08 -1.73 -1.17
C 0.87 -0.79 0.00
H -3.28 1.13 -0.86
H -4.07 1.27 0.70
H -3.93 -1.09 -0.07
H -3.08 -0.84 1.45
H -1.70 -2.25 -0.00
H -1.78 -1.07 -1.30
H -0.67 -0.52 1.47
H -0.82 1.19 -1.01
H -2.03 2.72 0.53
H -1.87 1.53 1.82
H 0.84 1.55 1.52
H 0.88 2.61 0.10
H 1.46 0.74 -1.35
H 3.58 1.26 -0.51
H 3.22 0.66 1.11
H 3.53 -1.58 0.53
H 4.67 -0.85 -0.58
H 0.47 -1.42 -2.03
H 0.82 -2.76 -0.92
H 1.33 -1.25 0.88